Bond strengths of O=C(NCC(F)(F)F)OCCc1ccccc1 (computed, isolated molecules, 298.15 K, ±3 kJ/mol)

bond	radicals formed	bond dissociation enthalpy (kJ/mol)
C-N	O=[C]OCCc1ccccc1 + [NH]CC(F)(F)F	431
C-N	[NH]C(=O)OCCc1ccccc1 + [CH2]C(F)(F)F	409
C-C	[CH2]NC(=O)OCCc1ccccc1 + F[C](F)F	391
C-F	O=C(NC[C](F)F)OCCc1ccccc1 + fluorine atom, [F]	536
C-O	O=[C]NCC(F)(F)F + [O]CCc1ccccc1	425
C-O	[O]C(=O)NCC(F)(F)F + [CH2]Cc1ccccc1	387
C-C	[CH2]OC(=O)NCC(F)(F)F + benzyl radical, [CH2]c1ccccc1	330
C-C	[CH2]COC(=O)NCC(F)(F)F + phenyl radical, [c]1ccccc1	438
N-H	O=C([N]CC(F)(F)F)OCCc1ccccc1 + hydrogen atom, [H]	461
C-H	O=C(N[CH]C(F)(F)F)OCCc1ccccc1 + hydrogen atom, [H]	399
C-H	O=C(NCC(F)(F)F)O[CH]Cc1ccccc1 + hydrogen atom, [H]	416
C-H	O=C(NCC(F)(F)F)OC[CH]c1ccccc1 + hydrogen atom, [H]	379
C-H	O=C(NCC(F)(F)F)OCCc1[c]cccc1 + hydrogen atom, [H]	474
C-H	O=C(NCC(F)(F)F)OCCc1c[c]ccc1 + hydrogen atom, [H]	472
C-H	O=C(NCC(F)(F)F)OCCc1cc[c]cc1 + hydrogen atom, [H]	472